## Computed geometry and vibrations (gas phase, Å, at the energy minimum)

### CC(=O)C[C@H]1C[C@H]1/C=C/C=O, C9H12O2

23
CC(=O)C[C@H]1C[C@H]1/C=C/C=O C9H12O2
C -1.7021 -0.6821 2.2979
C -1.6612 -0.0200 0.9458
O -2.4107 -0.3401 0.0502
C -0.6073 1.0540 0.7606
C -0.5118 1.5553 -0.6494
C 0.8175 1.9434 -1.2188
C 0.1434 0.6945 -1.7185
C 0.6074 -0.6586 -1.3809
C 1.6730 -0.9882 -0.6367
C 1.9469 -2.3924 -0.3301
O 2.8644 -2.7721 0.3658
H -1.6027 0.0508 3.0973
H -0.8542 -1.3651 2.3758
H -2.6237 -1.2441 2.4099
H 0.3465 0.6501 1.1074
H -0.8446 1.8752 1.4431
H -1.3769 2.1016 -0.9957
H 0.8666 2.7813 -1.8969
H 1.6808 1.8285 -0.5794
H -0.3376 0.7673 -2.6832
H -0.0156 -1.4674 -1.7524
H 2.3611 -0.2565 -0.2335
H 1.2409 -3.1153 -0.7782

Harmonic vibrations (cm^-1): 25, 40, 75, 106, 107, 132, 176, 187, 290, 306, 367, 382, 447, 487, 547, 582, 622, 783, 813, 825, 848, 866, 898, 950, 977, 998, 1024, 1038, 1063, 1072, 1111, 1134, 1159, 1165, 1194, 1230, 1264, 1271, 1331, 1349, 1396, 1417, 1420, 1438, 1459, 1475, 1487, 1504, 1686, 1745, 1776, 2924, 3035, 3043, 3076, 3115, 3138, 3146, 3164, 3176, 3185, 3186, 3237
Zero-point energy: 119.3 kcal/mol
Entropy at 298.15 K (vibrations below 60 cm^-1 counted as 60): 456.0 J/(mol K)
Rotational constants (GHz): 1.265, 0.792, 0.576

### CC(=O)C[C@H]1C[C@@H]1/C=C/C=O, C9H12O2

23
CC(=O)C[C@H]1C[C@@H]1/C=C/C=O C9H12O2
C -3.9946 0.5892 0.8173
C -2.8053 0.4828 -0.1016
O -2.8794 0.7431 -1.2811
C -1.5051 0.0263 0.5337
C -0.3253 0.1756 -0.3796
C 0.4506 1.4470 -0.3814
C 1.0649 0.1961 0.2182
C 2.1502 -0.4698 -0.5007
C 3.1747 -1.1216 0.0674
C 4.1977 -1.7506 -0.7665
O 5.1517 -2.3628 -0.3370
H -4.0513 -0.2704 1.4841
H -3.8799 1.4767 1.4414
H -4.9057 0.6780 0.2347
H -1.6437 -1.0175 0.8337
H -1.3525 0.5848 1.4617
H -0.4217 -0.3227 -1.3339
H 0.1547 2.2217 0.3109
H 0.8567 1.8000 -1.3172
H 1.1250 0.1578 1.2978
H 2.1078 -0.4252 -1.5868
H 3.2832 -1.2071 1.1410
H 4.0475 -1.6314 -1.8560

Harmonic vibrations (cm^-1): 35, 42, 69, 94, 108, 155, 158, 169, 264, 308, 350, 385, 442, 467, 480, 588, 599, 803, 822, 831, 862, 901, 916, 937, 978, 994, 1023, 1050, 1064, 1071, 1113, 1139, 1164, 1195, 1202, 1225, 1247, 1273, 1320, 1332, 1377, 1399, 1422, 1444, 1466, 1475, 1487, 1508, 1689, 1746, 1778, 2915, 3021, 3043, 3061, 3114, 3123, 3144, 3164, 3166, 3180, 3185, 3237
Zero-point energy: 119.1 kcal/mol
Entropy at 298.15 K (vibrations below 60 cm^-1 counted as 60): 461.0 J/(mol K)
Rotational constants (GHz): 3.931, 0.329, 0.325

### CC(=O)C[C@H]1C[C@@H]1/C=C\C=O, C9H12O2

23
CC(=O)C[C@H]1C[C@@H]1/C=C\C=O C9H12O2
C 0.9702 -1.2395 -2.0484
C 1.9672 -0.6060 -1.1194
O 2.8990 -1.2194 -0.6449
C 1.7406 0.8488 -0.7450
C 1.0197 0.9143 0.5795
C 0.1709 2.0854 0.9311
C -0.4939 0.7676 0.5867
C -1.0959 -0.0139 1.6643
C -2.0830 -0.9233 1.5608
C -2.7462 -1.3300 0.3159
O -2.4071 -1.0158 -0.8093
H 1.1835 -2.2978 -2.1608
H 1.0226 -0.7472 -3.0209
H -0.0441 -1.0966 -1.6716
H 1.1503 1.3595 -1.5075
H 2.7128 1.3345 -0.6623
H 1.5399 0.4303 1.3959
H 0.0725 2.8771 0.2032
H 0.1405 2.4027 1.9631
H -0.9661 0.6957 -0.3794
H -0.6913 0.1710 2.6553
H -2.4414 -1.4095 2.4586
H -3.6207 -1.9878 0.4551

Harmonic vibrations (cm^-1): 32, 65, 73, 96, 121, 174, 179, 216, 262, 346, 350, 403, 425, 459, 531, 601, 740, 788, 799, 831, 874, 892, 918, 958, 965, 1003, 1008, 1030, 1049, 1062, 1087, 1130, 1138, 1167, 1212, 1228, 1263, 1285, 1310, 1331, 1401, 1416, 1438, 1471, 1473, 1484, 1490, 1501, 1652, 1741, 1771, 2946, 3036, 3048, 3106, 3108, 3134, 3142, 3161, 3165, 3182, 3221, 3235
Zero-point energy: 119.7 kcal/mol
Entropy at 298.15 K (vibrations below 60 cm^-1 counted as 60): 451.2 J/(mol K)
Rotational constants (GHz): 1.445, 0.759, 0.588